Tautomers, computed (gas phase, 298.15 K, ±2 kJ/mol)

tautomer A: tautomer B; ΔH (A to B) (kJ/mol); ΔG (A to B) (kJ/mol)
CC(=O)C1NCCC(SC2CCCCN2)O1: C=C(O)C1NCCC(SC2CCCCN2)O1; 45; 51
CC(=O)C1NCCC(SC2CCCCN2)O1: CC(O)=C1NCCC(SC2CCCCN2)O1; 53; 53
O=CCC(=O)C=CC[N+](=O)[O-]: O=CC=C(O)C=CC=[N+]([O-])O; -1; 6
O=CCC(=O)C=CC[N+](=O)[O-]: O=CCC(=O)CC=C[N+](=O)[O-]; 4; 5
O=CCC(=O)C=CC[N+](=O)[O-]: O=CCC(=O)C=CC=[N+]([O-])O; 21; 22
O=CCC(=O)C=CC[N+](=O)[O-]: O=CCC(O)=CC=C=[N+]([O-])O; 173; 175
CC(C)CC(C)CC=O: CC(C)CC(C)C=CO; 34; 34
CC(=O)Oc1ccc(F)s1: C=C(O)Oc1ccc(F)s1; 109; 110